# Calculated bond dissociation enthalpies of N#CC(CN)CN (gas phase, 298.15 K, ±0.4 kcal/mol)

bond  radicals formed        bond dissociation enthalpy (kcal/mol)
C-C   [C]#N + NC[CH]CN       121.4
N-H   N#CC(C[NH])CN + [H]    100.4
C-H   N#C[C](CN)CN + [H]     91.9
C-H   N#CC([CH]N)CN + [H]    91.7
C-N   [CH2]C(C#N)CN + [NH2]  87.3
C-C   N#C[CH]CN + [CH2]N     75.7